## Computed effects of one substituent (gas phase, 298.15 K, from a machine-learned potential, ±0.5 kcal/mol)

### Bond dissociation enthalpy

substituent: molecule; product; bond dissociation enthalpy (kcal/mol)
4-nitrophenyl: NC(O)Cc1ccc([N+](=O)[O-])cc1; N[CH]O + [CH2]c1ccc([N+](=O)[O-])cc1; 74.9
4-aminophenyl: Nc1ccc(CC(N)O)cc1; [CH2]c1ccc(N)cc1 + N[CH]O; 75.4
4-methoxyphenyl: COc1ccc(CC(N)O)cc1; [CH2]c1ccc(OC)cc1 + N[CH]O; 75.8
4-methylphenyl: Cc1ccc(CC(N)O)cc1; [CH2]c1ccc(C)cc1 + N[CH]O; 76.0
4-pyridyl: NC(O)Cc1ccncc1; N[CH]O + [CH2]c1ccncc1; 76.5
dimethylamino: CN(C)CC(N)O; [CH2]N(C)C + N[CH]O; 80.9
formyl: NC(O)CC=O; N[CH]O + [CH2]C=O; 81.9
dimethylphosphino: CP(C)CC(N)O; [CH2]P(C)C + N[CH]O; 82.2
acetamido: CC(=O)NCC(N)O; [CH2]NC(C)=O + N[CH]O; 83.7
carboxy: NC(O)CC(=O)O; N[CH]O + [CH2]C(=O)O; 85.4
cyclobutyl: NC(O)CC1CCC1; N[CH]O + [CH2]C1CCC1; 85.7
carbamoyl: NC(=O)CC(N)O; [CH2]C(N)=O + N[CH]O; 86.8
H: CC(N)O; [CH3] + N[CH]O; 87.2
allyl: C=CCCC(N)O; [CH2]CC=C + N[CH]O; 87.2
acetoxy: CC(=O)OCC(N)O; [CH2]OC(C)=O + N[CH]O; 87.4
benzyl: NC(O)CCc1ccccc1; N[CH]O + [CH2]Cc1ccccc1; 87.7
2-oxopropyl: CC(=O)CCC(N)O; [CH2]CC(C)=O + N[CH]O; 87.7
propargyl: C#CCCC(N)O; C#CC[CH2] + N[CH]O; 88.0
bromo: NC(O)CBr; N[CH]O + [CH2]Br; 88.2
carboxymethyl: NC(O)CCC(=O)O; N[CH]O + [CH2]CC(=O)O; 88.5

oxiranyl: N#CCCOCC1CO1; N#CC[CH]OCC1CO1 + [H]; 95.4
cyclobutyl: N#CCCOCC1CCC1; N#CC[CH]OCC1CCC1 + [H]; 95.6
H: COCCC#N; CO[CH]CC#N + [H]; 95.9
allyl: C=CCCOCCC#N; C=CCCO[CH]CC#N + [H]; 96.0
4-(trifluoromethyl)phenyl: N#CCCOCc1ccc(C(F)(F)F)cc1; N#CC[CH]OCc1ccc(C(F)(F)F)cc1 + [H]; 97.0
chloro: N#CCCOCCl; N#CC[CH]OCCl + [H]; 97.7

### Proton affinity

substituent: molecule; product; proton affinity (kcal/mol)
cyano: CSc1cnc(C#N)cn1; CSc1c[nH+]c(C#N)cn1; 202.4
nitro: CSc1cnc([N+](=O)[O-])cn1; CSc1c[nH+]c([N+](=O)[O-])cn1; 203.0
chloro: CSc1cnc(Cl)cn1; CSc1c[nH+]c(Cl)cn1; 208.5
bromo: CSc1cnc(Br)cn1; CSc1c[nH+]c(Br)cn1; 209.6
formyl: CSc1cnc(C=O)cn1; CSc1c[nH+]c(C=O)cn1; 212.1
mercapto: CSc1cnc(S)cn1; CSc1c[nH+]c(S)cn1; 212.6
carbamoyl: CSc1cnc(C(N)=O)cn1; CSc1c[nH+]c(C(N)=O)cn1; 214.3
H: CSc1cnccn1; CSc1c[nH+]ccn1; 214.6
acetyl: CSc1cnc(C(C)=O)cn1; CSc1c[nH+]c(C(C)=O)cn1; 216.3
acetoxy: CSc1cnc(OC(C)=O)cn1; CSc1c[nH+]c(OC(C)=O)cn1; 217.1
vinyl: C=Cc1cnc(SC)cn1; C=Cc1cnc(SC)c[nH+]1; 217.2
amino: CSc1cnc(N)cn1; CSc1c[nH+]c(N)cn1; 217.5
methoxycarbonyl: COC(=O)c1cnc(SC)cn1; COC(=O)c1cnc(SC)c[nH+]1; 218.8
cyclopropyl: CSc1cnc(C2CC2)cn1; CSc1c[nH+]c(C2CC2)cn1; 219.0
ethyl: CCc1cnc(SC)cn1; CCc1cnc(SC)c[nH+]1; 219.1
isopropyl: CSc1cnc(C(C)C)cn1; CSc1c[nH+]c(C(C)C)cn1; 220.1
hydroxymethyl: CSc1cnc(CO)cn1; CSc1c[nH+]c(CO)cn1; 220.9
acetamido: CSc1cnc(NC(C)=O)cn1; CSc1c[nH+]c(NC(C)=O)cn1; 222.1
dimethylamino: CSc1cnc(N(C)C)cn1; CSc1c[nH+]c(N(C)C)cn1; 223.8
benzyl: CSc1cnc(Cc2ccccc2)cn1; CSc1c[nH+]c(Cc2ccccc2)cn1; 224.1